Computed positions (pm) and forces (nN, ±0.014), one bond to hydrogen stretched or pressed. Atoms in the order of the SMILES, hydrogens last

molecule,bond,relaxed length (pm),length (pm),"force on H, away from its neighbour (nN)",energy above the relaxed shape (zJ)
Nc1ccc(/C=C\[C@@H]2C[C@H]2C(=O)O)cc1,C4–H19,108.1,129.7,-6.723,89
C=CCCOCOCCC(C)=O,C6–H20,109.2,141.9,-6.897,153
CC(=O)c1cccc(/C=C\c2ccc(F)cc2)c1,C16–H29,108.0,95.1,10.827,62
N#CC1=C[C@@H]2C=CC[C@H]1C2,C9–H17,108.8,130.5,-6.281,84

Nc1ccc(/C=C\[C@@H]2C[C@H]2C(=O)O)cc1:

atom x y z Fx Fy Fz
N1 -281.9 82.2 -359.7 -0.039 -0.008 -0.033
C2 -201.8 102.8 -247.4 -0.023 0.078 0.086
C3 -102.8 10.8 -212.7 0.303 -0.353 0.000
C4 -19.6 33.8 -104.2 4.238 -3.953 1.186
C5 -32.2 149.2 -26.2 0.355 -0.186 0.196
C6 54.4 177.9 88.8 -0.025 0.029 -0.011
C7 105.4 90.2 176.6 -0.012 0.005 -0.009
C8 78.5 -54.5 180.8 -0.015 -0.045 0.100
C9 117.3 -133.6 301.0 -0.007 0.049 0.012
C10 197.4 -150.5 174.5 0.007 0.007 -0.010
C11 176.3 -274.1 97.3 -0.065 -0.087 -0.016
O12 74.0 -338.1 94.2 0.081 0.054 -0.001
O13 285.9 -309.2 26.8 -0.020 0.003 0.016
C14 -129.7 242.2 -63.8 -0.054 -0.119 -0.114
C15 -213.8 219.5 -171.7 0.000 0.082 0.038
H16 -293.3 -14.4 -385.3 -0.001 -0.004 -0.002
H17 -370.5 130.0 -356.9 0.045 -0.019 0.010
H18 -90.1 -78.9 -272.1 -0.025 0.021 -0.002
H19 73.6 -52.3 -77.3 -4.798 4.479 -1.459
H20 77.6 282.7 104.5 -0.007 -0.001 0.006
H21 170.2 128.7 254.6 0.009 0.000 0.005
H22 -8.8 -89.9 127.9 0.022 0.008 0.010
H23 54.0 -216.5 328.2 0.009 -0.008 0.004
H24 166.3 -81.5 382.0 -0.009 -0.013 -0.008
H25 295.9 -107.0 169.1 -0.001 0.001 -0.001
H26 262.5 -390.3 -20.2 -0.003 0.009 0.000
H27 -140.6 333.4 -6.6 0.024 -0.020 0.002
H28 -288.7 293.0 -198.2 0.007 -0.008 -0.001

C=CCCOCOCCC(C)=O:

atom x y z Fx Fy Fz
C1 -534.3 65.0 21.2 -0.014 0.033 0.045
C2 -417.5 1.8 30.9 0.012 0.012 -0.002
C3 -302.9 50.0 114.1 0.036 -0.065 0.012
C4 -178.3 76.5 31.8 -0.085 0.105 0.177
O5 -134.8 -46.8 -23.4 0.487 0.459 -0.840
C6 -28.5 -31.8 -112.7 -1.283 3.733 -3.254
O7 89.1 12.9 -51.7 -0.570 0.394 -0.561
C8 142.8 -81.1 40.2 0.006 -0.193 0.043
C9 287.5 -44.2 61.1 -0.011 -0.011 -0.008
C10 371.1 -69.6 -63.2 -0.005 -0.040 -0.054
C11 492.5 17.2 -81.3 0.031 0.012 0.012
O12 341.7 -156.5 -142.2 -0.003 0.024 0.046
H13 -614.0 27.0 -41.0 -0.016 -0.007 -0.016
H14 -553.4 156.4 76.1 0.006 -0.027 -0.026
H15 -401.0 -89.4 -25.2 0.004 -0.013 -0.004
H16 -330.8 141.9 165.9 -0.003 0.017 0.010
H17 -277.8 -24.4 190.1 -0.020 0.010 0.003
H18 -99.6 119.7 94.0 0.009 -0.010 -0.011
H19 -200.3 147.0 -49.2 0.056 -0.086 -0.039
H20 -59.0 65.2 -211.7 1.522 -4.707 4.806
H21 -13.2 -130.2 -157.5 -0.104 0.319 -0.330
H22 135.6 -181.9 -1.5 0.005 0.000 0.005
H23 87.5 -78.2 134.2 -0.019 0.005 0.009
H24 330.4 -104.5 141.7 -0.021 0.008 -0.014
H25 295.9 60.2 91.4 0.004 0.024 -0.006
H26 552.1 19.0 10.1 -0.014 -0.008 -0.013
H27 460.0 119.5 -100.4 -0.009 0.017 -0.004
H28 552.2 -18.5 -164.7 0.000 -0.006 0.014

CC(=O)c1cccc(/C=C\c2ccc(F)cc2)c1:

atom x y z Fx Fy Fz
C1 74.8 -244.2 -152.9 0.022 -0.005 -0.055
C2 -38.2 -184.2 -232.8 0.025 -0.030 -0.027
O3 -56.0 -214.9 -349.0 -0.004 0.008 0.029
C4 -127.5 -84.7 -165.9 -0.037 0.015 -0.042
C5 -230.5 -26.3 -240.2 0.006 0.000 0.010
C6 -314.5 66.3 -180.5 0.003 0.011 0.001
C7 -295.5 102.3 -47.3 0.033 -0.024 0.013
C8 -191.5 47.1 27.7 -0.026 0.006 -0.063
C9 -173.2 87.4 168.1 0.031 0.004 0.044
C10 -57.5 100.9 235.1 -0.025 -0.009 -0.055
C11 79.2 88.2 181.3 -0.003 -0.019 0.018
C12 116.1 146.6 59.7 -0.038 0.011 0.015
C13 245.1 133.6 10.2 0.042 0.023 -0.042
C14 337.5 61.8 84.2 -0.230 0.061 -0.027
F15 462.3 48.5 36.7 0.017 -0.012 0.025
C16 305.7 4.3 205.8 -7.226 5.295 -5.441
C17 176.2 18.9 254.1 -0.096 0.119 -0.157
C18 -109.4 -48.5 -32.9 0.000 0.013 0.059
H19 35.8 -299.3 -67.4 -0.013 -0.020 0.035
H20 140.5 -166.1 -114.4 0.005 0.016 0.005
H21 131.0 -311.4 -217.0 -0.015 0.012 0.008
H22 -242.9 -55.5 -343.5 -0.002 -0.005 -0.006
H23 -395.0 110.9 -237.1 -0.002 -0.002 -0.002
H24 -361.2 174.9 -1.2 -0.008 0.007 0.006
H25 -264.6 107.5 222.8 -0.002 0.003 0.000
H26 -64.1 124.3 340.7 -0.004 0.008 0.027
H27 42.9 202.8 3.3 0.019 -0.015 0.016
H28 274.7 178.6 -83.4 -0.005 0.003 -0.002
H29 372.1 -43.4 254.3 7.522 -5.447 5.566
H30 149.7 -25.3 349.1 0.003 -0.019 0.038
H31 -31.0 -94.3 25.5 0.006 -0.005 0.001

N#CC1=C[C@@H]2C=CC[C@H]1C2:

atom x y z Fx Fy Fz
N1 -47.0 383.0 -20.6 -0.014 -0.074 0.005
C2 -57.0 267.6 -16.2 0.023 0.062 0.008
C3 -66.1 125.5 -15.1 0.076 0.181 -0.285
C4 -136.2 51.3 71.9 -0.011 -0.082 0.001
C5 -104.3 -95.1 47.7 0.047 0.095 0.032
C6 21.5 -126.6 126.4 -0.014 -0.015 0.008
C7 138.9 -77.3 85.5 -0.115 -0.003 0.005
C8 153.0 8.4 -37.6 0.029 0.139 -0.289
C9 17.5 35.9 -105.1 0.689 2.034 -4.954
C10 -67.0 -92.0 -101.2 0.075 -0.012 -0.266
H11 -195.9 89.2 153.5 0.023 0.005 -0.011
H12 -185.7 -162.9 72.1 -0.006 0.000 -0.021
H13 14.4 -185.9 216.6 0.005 -0.003 0.000
H14 228.7 -97.7 142.3 0.037 0.002 0.000
H15 219.3 -41.5 -108.8 0.008 -0.012 0.002
H16 202.0 102.5 -11.3 -0.007 0.003 -0.008
H17 34.2 85.3 -224.7 -0.818 -2.342 5.771
H18 -155.8 -80.8 -163.2 -0.014 -0.004 0.006
H19 -11.6 -180.5 -132.0 -0.008 0.027 -0.002